Computed conformers (isolated molecules, atoms numbered as in the SMILES, hydrogens last, from a machine-learned potential, ±0.004 eV)

**O=C(Nc1nccc2c[nH]cc12)c1ccc(C(F)F)nn1**

conformer	shape	ΔE (eV)
1	O1-C2-N3-C4 0°; C2-N3-C4-N5 179°; O1-C2-C13-C14 0°; C15-C16-C17-F18 -57°	0.000
2	O1-C2-N3-C4 2°; C2-N3-C4-N5 -8°; O1-C2-C13-C14 1°; C15-C16-C17-F18 57°; hydrogen bond N3-H···N21 2.09 Å	0.199

**O=C(Nc1ncccc1/C=N/[C@H]1CNCCCN1)c1nn[nH]n1**

conformer	shape	ΔE (eV)
1	O1-C2-N3-C4 12°; C2-N3-C4-N5 131°; C8-C9-C10-N11 -19°; C10-N11-C12-C13 -108°; O1-C2-C19-N20 -175°	0.000
2	O1-C2-N3-C4 -2°; C2-N3-C4-N5 -6°; C8-C9-C10-N11 180°; C10-N11-C12-C13 -109°; O1-C2-C19-N20 178°; hydrogen bond N3-H···N11 1.83 Å	0.012
3	O1-C2-N3-C4 -13°; C2-N3-C4-N5 -132°; C8-C9-C10-N11 21°; C10-N11-C12-C13 -127°; O1-C2-C19-N20 -7°	0.022
4	O1-C2-N3-C4 4°; C2-N3-C4-N5 12°; C8-C9-C10-N11 180°; C10-N11-C12-C13 121°; O1-C2-C19-N20 -172°; hydrogen bond N3-H···N11 1.84 Å	0.051

**O=C(Nc1ncccc1/C=N\[C@H]1CNCCCN1)c1nn[nH]n1**

conformer	shape	ΔE (eV)
1	O1-C2-N3-C4 -11°; C2-N3-C4-N5 -130°; C8-C9-C10-N11 46°; C10-N11-C12-C13 131°; O1-C2-C19-N20 174°	0.000
2	O1-C2-N3-C4 -6°; C2-N3-C4-N5 -52°; C8-C9-C10-N11 -111°; C10-N11-C12-C13 137°; O1-C2-C19-N20 -7°; hydrogen bond N3-H···N18 1.88 Å	0.139
3	O1-C2-N3-C4 -10°; C2-N3-C4-N5 -128°; C8-C9-C10-N11 51°; C10-N11-C12-C13 120°; O1-C2-C19-N20 175°	0.171
4	O1-C2-N3-C4 -11°; C2-N3-C4-N5 -127°; C8-C9-C10-N11 50°; C10-N11-C12-C13 132°; O1-C2-C19-N20 174°	0.203

**O=C(Nc1ncccn1)[C@H]1CC[C@H]1N[C@@]12CCC[C@H]1CC[C@@H]2F**

conformer	shape	ΔE (eV)
1	O1-C2-N3-C4 -170°; C2-N3-C4-N5 -16°; O1-C2-C10-C11 -2°; C12-C13-N14-C15 -95°; C13-N14-C15-C16 53°	0.000
2	O1-C2-N3-C4 172°; C2-N3-C4-N5 178°; O1-C2-C10-C11 -88°; C12-C13-N14-C15 -161°; C13-N14-C15-C16 76°; hydrogen bond N14-H···O1 2.13 Å	0.043
3	O1-C2-N3-C4 -177°; C2-N3-C4-N5 11°; O1-C2-C10-C11 -8°; C12-C13-N14-C15 -81°; C13-N14-C15-C16 70°; hydrogen bond N14-H···N5 2.26 Å	0.061
4	O1-C2-N3-C4 0°; C2-N3-C4-N5 162°; O1-C2-C10-C11 -57°; C12-C13-N14-C15 -168°; C13-N14-C15-C16 72°; hydrogen bond N14-H···O1 2.29 Å	0.113

**O=C(Nc1ncccn1)[C@H]1CC[C@H]1N[C@@]12CCC[C@@H]1CC[C@H]2F**

conformer	shape	ΔE (eV)
1	O1-C2-N3-C4 -172°; C2-N3-C4-N5 -177°; O1-C2-C10-C11 -7°; C12-C13-N14-C15 -71°; C13-N14-C15-C16 -43°; hydrogen bond N14-H···N9 2.25 Å	0.000
2	O1-C2-N3-C4 -2°; C2-N3-C4-N5 22°; O1-C2-C10-C11 6°; C12-C13-N14-C15 -77°; C13-N14-C15-C16 -58°	0.008
3	O1-C2-N3-C4 -177°; C2-N3-C4-N5 -168°; O1-C2-C10-C11 -8°; C12-C13-N14-C15 -81°; C13-N14-C15-C16 50°; hydrogen bond N14-H···N9 2.23 Å	0.074
4	O1-C2-N3-C4 -179°; C2-N3-C4-N5 9°; O1-C2-C10-C11 -5°; C12-C13-N14-C15 -99°; C13-N14-C15-C16 -174°; hydrogen bond N14-H···N5 2.28 Å	0.078

**O=C(Nc1ncccn1)[C@H]1CC[C@@H]1N[C@]12CCC[C@H]1CC[C@H]2F**

conformer	shape	ΔE (eV)
1	O1-C2-N3-C4 173°; C2-N3-C4-N5 179°; O1-C2-C10-C11 -87°; C12-C13-N14-C15 175°; C13-N14-C15-C16 62°	0.000
2	O1-C2-N3-C4 179°; C2-N3-C4-N5 -3°; O1-C2-C10-C11 -94°; C12-C13-N14-C15 100°; C13-N14-C15-C16 -52°	0.031
3	O1-C2-N3-C4 -178°; C2-N3-C4-N5 15°; O1-C2-C10-C11 -20°; C12-C13-N14-C15 106°; C13-N14-C15-C16 60°; hydrogen bond N14-H···N5 2.13 Å	0.049
4	O1-C2-N3-C4 -178°; C2-N3-C4-N5 1°; O1-C2-C10-C11 -99°; C12-C13-N14-C15 178°; C13-N14-C15-C16 -174°	0.115
5	O1-C2-N3-C4 -178°; C2-N3-C4-N5 2°; O1-C2-C10-C11 -105°; C12-C13-N14-C15 163°; C13-N14-C15-C16 171°	0.159